## Conformers, computed (isolated molecules, atoms numbered as in the SMILES, hydrogens last, ±0.1 kcal/mol)

### O=C(O)C[C@H]1CC[C@H](C(F)(F)F)C1

conformer	shape	energy above the lowest (kcal/mol)
1	O1-C2-O3-H14 1°; O1-C2-C4-C5 11°; C2-C4-C5-C6 68°; C7-C8-C9-F10 -63°	0.00
2	O1-C2-O3-H14 -1°; O1-C2-C4-C5 -11°; C2-C4-C5-C6 176°; C7-C8-C9-F10 57°	0.17
3	O1-C2-O3-H14 0°; O1-C2-C4-C5 -4°; C2-C4-C5-C6 -63°; C7-C8-C9-F10 62°	0.50
4	O1-C2-O3-H14 0°; O1-C2-C4-C5 -114°; C2-C4-C5-C6 59°; C7-C8-C9-F10 57°	0.63

### O=C(O)C[C@H]1CC[C@@H](C(F)(F)F)C1

conformer	shape	energy above the lowest (kcal/mol)
1	O1-C2-O3-H14 0°; O1-C2-C4-C5 -9°; C2-C4-C5-C6 175°; C7-C8-C9-F10 -64°	0.00
2	O1-C2-O3-H14 0°; O1-C2-C4-C5 10°; C2-C4-C5-C6 69°; C7-C8-C9-F10 176°	0.05
3	O1-C2-O3-H14 0°; O1-C2-C4-C5 -108°; C2-C4-C5-C6 62°; C7-C8-C9-F10 176°	0.91
4	O1-C2-O3-H14 0°; O1-C2-C4-C5 4°; C2-C4-C5-C6 -59°; C7-C8-C9-F10 58°	1.49

### CCOC(=O)[C@H](N)C(C)(C)C

conformer	shape	energy above the lowest (kcal/mol)
1	C1-C2-O3-C4 81°; C2-O3-C4-O5 2°; O3-C4-C6-N7 -139°; C4-C6-N7-H18 72°; C4-C6-C8-C9 -169°	0.00
2	C1-C2-O3-C4 176°; C2-O3-C4-O5 3°; O3-C4-C6-N7 -141°; C4-C6-N7-H18 -44°; C4-C6-C8-C9 72°	0.01
3	C1-C2-O3-C4 -83°; C2-O3-C4-O5 -2°; O3-C4-C6-N7 43°; C4-C6-N7-H18 66°; C4-C6-C8-C9 77°	1.28
4	C1-C2-O3-C4 179°; C2-O3-C4-O5 0°; O3-C4-C6-N7 46°; C4-C6-N7-H18 67°; C4-C6-C8-C9 -163°	1.35
5	C1-C2-O3-C4 -84°; C2-O3-C4-O5 0°; O3-C4-C6-N7 40°; C4-C6-N7-H18 179°; C4-C6-C8-C9 -174°	2.30

### CC(C)C[C@](N)(O)S

conformer	shape	energy above the lowest (kcal/mol)
1	C1-C2-C4-C5 -62°; C2-C4-C5-N6 -169°; C4-C5-N6-H18 66°; C4-C5-O7-H20 169°; C4-C5-S8-H21 -164°	0.00
2	C1-C2-C4-C5 -174°; C2-C4-C5-N6 -70°; C4-C5-N6-H18 -56°; C4-C5-O7-H20 -175°; C4-C5-S8-H21 72°	0.32
3	C1-C2-C4-C5 -60°; C2-C4-C5-N6 -172°; C4-C5-N6-H18 60°; C4-C5-O7-H20 176°; C4-C5-S8-H21 53°	0.51
4	C1-C2-C4-C5 -96°; C2-C4-C5-N6 56°; C4-C5-N6-H18 -54°; C4-C5-O7-H20 171°; C4-C5-S8-H21 -172°	1.26
5	C1-C2-C4-C5 129°; C2-C4-C5-N6 -60°; C4-C5-N6-H18 -57°; C4-C5-O7-H20 179°; C4-C5-S8-H21 48°	1.37

### CC(=O)O[C@H](CC=O)P(C)C

conformer	shape	energy above the lowest (kcal/mol)
1	C1-C2-O4-C5 172°; C2-O4-C5-C6 -133°; O4-C5-C6-C7 66°; C5-C6-C7-O8 5°; O4-C5-P9-C10 -50°	0.00
2	C1-C2-O4-C5 179°; C2-O4-C5-C6 -94°; O4-C5-C6-C7 64°; C5-C6-C7-O8 -114°; O4-C5-P9-C10 -52°	0.19
3	C1-C2-O4-C5 -178°; C2-O4-C5-C6 -79°; O4-C5-C6-C7 160°; C5-C6-C7-O8 -8°; O4-C5-P9-C10 -58°	1.67
4	C1-C2-O4-C5 -180°; C2-O4-C5-C6 -83°; O4-C5-C6-C7 -66°; C5-C6-C7-O8 -135°; O4-C5-P9-C10 -73°	2.03
5	C1-C2-O4-C5 -179°; C2-O4-C5-C6 -131°; O4-C5-C6-C7 68°; C5-C6-C7-O8 130°; O4-C5-P9-C10 -66°	2.35

### c1cnnc(CCCc2cn[nH]n2)c1

conformer	shape	energy above the lowest (kcal/mol)
1	N4-C5-C6-C7 -77°; C5-C6-C7-C8 -66°; C6-C7-C8-C9 -65°; C7-C8-C9-C10 -85°	0.00
2	N4-C5-C6-C7 -93°; C5-C6-C7-C8 65°; C6-C7-C8-C9 65°; C7-C8-C9-C10 -93°	0.06
3	N4-C5-C6-C7 108°; C5-C6-C7-C8 -54°; C6-C7-C8-C9 81°; C7-C8-C9-C10 -123°	0.25
4	N4-C5-C6-C7 62°; C5-C6-C7-C8 77°; C6-C7-C8-C9 -60°; C7-C8-C9-C10 -57°	0.32
5	N4-C5-C6-C7 53°; C5-C6-C7-C8 56°; C6-C7-C8-C9 56°; C7-C8-C9-C10 -118°	0.69